**Calculated conformers (isolated molecules, atoms numbered as in the SMILES, hydrogens last, ±0.004 eV)**

C1NC[C@@H]2OCO[C@H]2O1:

conformer  shape                                     energy above the lowest (eV)
1          O5 on C4 equatorial; O7 on C8 equatorial  0.000
2          O5 on C4 equatorial; O7 on C8 equatorial  0.177
3          differs in other angles                   0.227

C[C@@H](N)[C@H]1N[C@@H](N)[C@@H](Cn2cccc2)[C@H]2NC[C@H](NO)C[C@H]21:

conformer  shape                                                                                                                          energy above the lowest (eV)
1          C1-C2-N3-H27 -56°; C1-C2-C4-N5 60°; N5-C6-N7-H32 -59°; C6-C8-C9-N10 -170°; C8-C9-N10-C11 -93°                                  0.000
2          C1-C2-N3-H27 -58°; C1-C2-C4-N5 57°; N5-C6-N7-H32 174°; C6-C8-C9-N10 -100°; C8-C9-N10-C11 102°                                  0.022
3          C1-C2-N3-H27 -173°; C1-C2-C4-N5 59°; N5-C6-N7-H32 -179°; C6-C8-C9-N10 -176°; C8-C9-N10-C11 59°                                 0.055
4          C1-C2-N3-H27 -56°; C1-C2-C4-N5 57°; N5-C6-N7-H32 -64°; C6-C8-C9-N10 -101°; C8-C9-N10-C11 100°                                  0.061
5          C1-C2-N3-H27 -72°; C1-C2-C4-N5 -179°; N5-C6-N7-H32 75°; C6-C8-C9-N10 -62°; C8-C9-N10-C11 93°; hydrogen bond N7-H···N16 2.29 Å  0.083